Conformers (calculated, gas phase, atoms numbered as in the SMILES, hydrogens last, from a machine-learned potential, ±0.1 kcal/mol)

**CO[C@@H](Br)NC(=O)c1ccccc1**

conformer: shape, energy above the lowest (kcal/mol)
1: C1-O2-C3-Br4 68°; O2-C3-N5-C6 154°; C3-N5-C6-O7 -6°; N5-C6-C8-C9 -159°, 0.00
2: C1-O2-C3-Br4 -71°; O2-C3-N5-C6 102°; C3-N5-C6-O7 -6°; N5-C6-C8-C9 17°, 2.20
3: C1-O2-C3-Br4 167°; O2-C3-N5-C6 113°; C3-N5-C6-O7 -5°; N5-C6-C8-C9 155°, 3.15
4: C1-O2-C3-Br4 162°; O2-C3-N5-C6 149°; C3-N5-C6-O7 -8°; N5-C6-C8-C9 21°, 3.20

**C=C(CO/C=C/OC)SC**

1: C1-C2-C3-O4 127°; C2-C3-O4-C5 -62°; C3-O4-C5-C6 -130°; C5-C6-O7-C8 -2°; C1-C2-S9-C10 151°, 0.00
2: C1-C2-C3-O4 123°; C2-C3-O4-C5 177°; C3-O4-C5-C6 1°; C5-C6-O7-C8 -1°; C1-C2-S9-C10 151°, 1.04
3: C1-C2-C3-O4 9°; C2-C3-O4-C5 179°; C3-O4-C5-C6 2°; C5-C6-O7-C8 1°; C1-C2-S9-C10 -118°, 1.20
4: C1-C2-C3-O4 -14°; C2-C3-O4-C5 -78°; C3-O4-C5-C6 -138°; C5-C6-O7-C8 -2°; C1-C2-S9-C10 120°, 1.54
5: C1-C2-C3-O4 6°; C2-C3-O4-C5 80°; C3-O4-C5-C6 146°; C5-C6-O7-C8 2°; C1-C2-S9-C10 137°, 1.57

**FC(F)(F)C/C=C/c1cccc(Cl)c1**

1: F1-C2-C5-C6 -178°; C2-C5-C6-C7 -118°; C6-C7-C8-C9 170°, 0.00
2: F1-C2-C5-C6 59°; C2-C5-C6-C7 119°; C6-C7-C8-C9 13°, 0.01
3: F1-C2-C5-C6 179°; C2-C5-C6-C7 1°; C6-C7-C8-C9 -167°, 1.61

**FC(F)(F)C/C=C\c1cccc(Cl)c1**

1: F1-C2-C5-C6 -62°; C2-C5-C6-C7 117°; C6-C7-C8-C9 -48°, 0.00
2: F1-C2-C5-C6 178°; C2-C5-C6-C7 117°; C6-C7-C8-C9 135°, 0.09
3: F1-C2-C5-C6 -61°; C2-C5-C6-C7 138°; C6-C7-C8-C9 -139°, 0.37
4: F1-C2-C5-C6 60°; C2-C5-C6-C7 -138°; C6-C7-C8-C9 -42°, 0.47